Relaxed molecules: calculated positions (Å); atoms in no particular order

atom x y z
C1 -0.49 0.37 0.29
C2 -0.01 0.80 1.47
H3 1.39 0.54 -0.72
C4 0.37 0.25 -0.93
N5 -1.51 1.06 3.56
H6 -0.02 0.88 -1.73
C7 -0.85 0.94 2.62
C8 0.40 -1.16 -1.46
F9 0.92 -2.01 -0.57
F10 1.13 -1.24 -2.57
F11 -0.83 -1.60 -1.75
H12 -1.53 0.11 0.20
H13 1.03 1.06 1.59

SMILES: N#C/C=C/CC(F)(F)F

atom x y z
H1 1.18 0.43 3.94
O2 -0.77 -0.33 -4.13
H3 2.52 1.49 3.50
C4 -0.90 0.01 -2.84
O5 -0.84 0.20 2.05
C6 -1.30 -1.17 -2.00
H7 -1.72 -1.64 0.07
H8 -1.95 0.04 -0.32
H9 1.86 1.32 1.07
O10 -0.74 1.13 -2.43
H11 2.21 -0.25 1.71
C12 1.52 1.17 3.21
O13 1.08 -0.78 -0.63
C14 0.16 0.12 1.38
H15 -2.29 -1.50 -2.33
C16 0.07 -0.52 -0.02
H17 0.85 2.02 3.28
C18 -1.32 -0.82 -0.53
C19 1.52 0.59 1.81
H20 -0.61 -1.99 -2.21
H21 -0.52 0.48 -4.60

SMILES: CCC(=O)C(=O)CCC(=O)O